## Computed enthalpies of isomers (gas phase, 298.15 K)

### C15H19N7O (±0.3 kcal/mol)

| isomer | ΔH relative to the lowest isomer listed (kcal/mol) |
| --- | --- |
| C[C@H](c1ccccc1)[C@H]1NCO[C@H](N)[C@@H]1/N=N/c1cncnn1 | 1.6 |
| C[C@H](c1ccccc1)[C@H]1NCO[C@@H](N)[C@H]1/N=N/c1cncnn1 | 0.0 |

### C12H11N (±0.2 kcal/mol)

| isomer | ΔH relative to the lowest isomer listed (kcal/mol) |
| --- | --- |
| C(=C/c1ccc[nH]1)/c1ccccc1 | 1.5 |
| C(=C\c1ccc[nH]1)/c1ccccc1 | 0.0 |

### C14H14FN3O4S (±0.3 kcal/mol)

| isomer | ΔH relative to the lowest isomer listed (kcal/mol) |
| --- | --- |
| O=C(O)c1cc2sncc2nc1NC(=O)[C@H]1C[C@H](F)CCCO1 | 0.5 |
| O=C(O)c1cc2sncc2nc1NC(=O)[C@H]1C[C@@H](F)CCCO1 | 0.0 |

### C7H12S2 (±0.19 kcal/mol)

| isomer | ΔH relative to the lowest isomer listed (kcal/mol) |
| --- | --- |
| C1SC[C@H]2CC[C@@H]2CS1 | 0.5 |
| C1SC[C@@H]2CC[C@@H]2CS1 | 0.0 |

### C9H13ClN2O3S (±0.3 kcal/mol)

| isomer | ΔH relative to the lowest isomer listed (kcal/mol) |
| --- | --- |
| CC(=O)[C@H]1CCC[C@](Cl)(S(N)(=O)=O)[C@@H]1C#N | 5.1 |
| CC(=O)[C@H]1CCC[C@](Cl)(S(N)(=O)=O)[C@H]1C#N | 4.2 |
| CC(=O)[C@H]1CCC[C@@](Cl)(S(N)(=O)=O)[C@H]1C#N | 3.9 |
| CC(=O)[C@H]1CCC[C@@](Cl)(S(N)(=O)=O)[C@@H]1C#N | 0.0 |

### C10H13N (±0.2 kcal/mol)

| isomer | ΔH relative to the lowest isomer listed (kcal/mol) |
| --- | --- |
| C#CC[C@@H]1C=C[C@@H](CN)C=C1 | 0.3 |
| C#CC[C@@H]1C=C[C@H](CN)C=C1 | 0.0 |

### C7H13FOS (±0.5 kcal/mol)

| isomer | ΔH relative to the lowest isomer listed (kcal/mol) |
| --- | --- |
| C[S@](=O)[C@@H]1CC[C@H](CF)C1 | 20.1 |
| CC(C)COC(=S)CCF | 13.1 |
| O[C@H]1CC[C@H](F)C[C@@H](S)C1 | 5.2 |
| OCC[C@]1(F)CCC[C@@H]1S | 3.1 |
| CC(C)CSC(=O)CCF | 0.0 |

### C6H10N2O2 (±0.2 kcal/mol)

| isomer | ΔH relative to the lowest isomer listed (kcal/mol) |
| --- | --- |
| O=C(N/C=N/O)C1CCC1 | 3.4 |
| O=C(N/C=N\O)C1CCC1 | 0.0 |